Bond strengths (calculated, gas phase, 298.15 K, some bonds left out, machine-learned potential, ±0.5 kcal/mol)

COC(=O)C(Br)CC1CO1:

bond,radicals formed,bond dissociation enthalpy (kcal/mol)
C-O,[CH3] + [O]C(=O)C(Br)CC1CO1,89.1
C-O,C[O] + O=[C]C(Br)CC1CO1,100.4
C-C,CO[C]=O + Br[CH]CC1CO1,90.1
C-Br,COC(=O)[CH]CC1CO1 + [Br],62.5
C-C,COC(=O)[CH]Br + [CH2]C1CO1,82.4
C-C,[CH2]C(Br)C(=O)OC + [CH]1CO1,94.5
C-H,[CH2]OC(=O)C(Br)CC1CO1 + [H],99.8
C-H,COC(=O)[C](Br)CC1CO1 + [H],92.3
C-H,COC(=O)C(Br)[CH]C1CO1 + [H],95.9
C-H,COC(=O)C(Br)C[C]1CO1 + [H],103.4
C-H,COC(=O)C(Br)CC1[CH]O1 + [H],104.0

COC(=O)C(C)Br:

bond,radicals formed,bond dissociation enthalpy (kcal/mol)
C-O,[CH3] + CC(Br)C([O])=O,88.7
C-O,C[O] + CC(Br)[C]=O,99.3
C-C,CO[C]=O + C[CH]Br,89.2
C-C,COC(=O)[CH]Br + [CH3],84.6
C-Br,C[CH]C(=O)OC + [Br],61.4
C-H,[CH2]OC(=O)C(C)Br + [H],99.7
C-H,COC(=O)[C](C)Br + [H],90.9
C-H,[CH2]C(Br)C(=O)OC + [H],99.7

COCC(Br)C1CCC1:

bond,radicals formed,bond dissociation enthalpy (kcal/mol)
C-O,[CH3] + [O]CC(Br)C1CCC1,83.6
C-O,C[O] + [CH2]C(Br)C1CCC1,84.7
C-C,[CH2]OC + Br[CH]C1CCC1,85.0
C-Br,COC[CH]C1CCC1 + [Br],72.1
C-C,COC[CH]Br + [CH]1CCC1,92.1
C-H,[CH2]OCC(Br)C1CCC1 + [H],97.2
C-H,CO[CH]C(Br)C1CCC1 + [H],90.9
C-H,COC[C](Br)C1CCC1 + [H],97.7
C-H,COCC(Br)[C]1CCC1 + [H],94.9
C-H,COCC(Br)C1[CH]CC1 + [H],100.6
C-H,COCC(Br)C1C[CH]C1 + [H],100.3

COCC(Br)CCC(=O)O:

bond,radicals formed,bond dissociation enthalpy (kcal/mol)
C-O,[CH3] + [O]CC(Br)CCC(=O)O,84.0
C-O,C[O] + [CH2]C(Br)CCC(=O)O,83.0
C-C,[CH2]OC + O=C(O)CC[CH]Br,85.9
C-Br,COC[CH]CCC(=O)O + [Br],71.7
C-C,COC[CH]Br + [CH2]CC(=O)O,90.9
C-C,[CH2]C(Br)COC + [CH2]C(=O)O,85.0
C-C,[CH2]CC(Br)COC + O=[C]O,93.3
C-O,COCC(Br)CC[C]=O + [OH],109.6
C-H,[CH2]OCC(Br)CCC(=O)O + [H],96.6
C-H,CO[CH]C(Br)CCC(=O)O + [H],91.8
C-H,COC[C](Br)CCC(=O)O + [H],98.2
C-H,COCC(Br)[CH]CC(=O)O + [H],97.5
C-H,COCC(Br)C[CH]C(=O)O + [H],95.0
O-H,COCC(Br)CCC([O])=O + [H],110.0

COCC(Br)Cc1ccc(N)cc1:

bond,radicals formed,bond dissociation enthalpy (kcal/mol)
C-O,[CH3] + Nc1ccc(CC(Br)C[O])cc1,83.9
C-O,C[O] + [CH2]C(Br)Cc1ccc(N)cc1,84.2
C-C,[CH2]OC + Nc1ccc(C[CH]Br)cc1,86.9
C-Br,COC[CH]Cc1ccc(N)cc1 + [Br],72.3
C-C,COC[CH]Br + [CH2]c1ccc(N)cc1,78.4
C-C,[CH2]C(Br)COC + Nc1cc[c]cc1,102.9
C-N,COCC(Br)Cc1cc[c]cc1 + [NH2],104.1
C-H,[CH2]OCC(Br)Cc1ccc(N)cc1 + [H],96.6
C-H,CO[CH]C(Br)Cc1ccc(N)cc1 + [H],92.3
C-H,COC[C](Br)Cc1ccc(N)cc1 + [H],97.7
C-H,COCC(Br)[CH]c1ccc(N)cc1 + [H],86.5
C-H,COCC(Br)Cc1[c]cc(N)cc1 + [H],112.6
C-H,COCC(Br)Cc1c[c]c(N)cc1 + [H],113.0
N-H,COCC(Br)Cc1ccc([NH])cc1 + [H],90.5

COCC(C)Br:

bond,radicals formed,bond dissociation enthalpy (kcal/mol)
C-O,[CH3] + CC(Br)C[O],83.6
C-O,C[O] + [CH2]C(C)Br,83.6
C-C,[CH2]OC + C[CH]Br,86.0
C-C,COC[CH]Br + [CH3],91.1
C-Br,C[CH]COC + [Br],71.9
C-H,[CH2]OCC(C)Br + [H],96.5
C-H,CO[CH]C(C)Br + [H],91.6
C-H,COC[C](C)Br + [H],97.9
C-H,[CH2]C(Br)COC + [H],100.4

COCCC(Br)N(C)C:

bond,radicals formed,bond dissociation enthalpy (kcal/mol)
C-O,[CH3] + CN(C)C(Br)CC[O],83.9
C-O,C[O] + [CH2]CC(Br)N(C)C,86.7
C-C,[CH2]COC + CN(C)[CH]Br,90.4
C-Br,COCC[CH]N(C)C + [Br],71.6
C-N,COCC[CH]Br + C[N]C,86.0
C-N,C[N]C(Br)CCOC + [CH3],83.3
C-H,[CH2]OCCC(Br)N(C)C + [H],96.9
C-H,CO[CH]CC(Br)N(C)C + [H],96.1
C-H,COC[CH]C(Br)N(C)C + [H],101.9
C-H,COCC[C](Br)N(C)C + [H],98.4
C-H,[CH2]N(C)C(Br)CCOC + [H],94.3

COCCC(Br)Oc1ccccc1:

bond,radicals formed,bond dissociation enthalpy (kcal/mol)
C-O,[CH3] + [O]CCC(Br)Oc1ccccc1,84.6
C-O,C[O] + [CH2]CC(Br)Oc1ccccc1,86.8
C-C,[CH2]OC + [CH2]C(Br)Oc1ccccc1,86.5
C-C,[CH2]COC + Br[CH]Oc1ccccc1,91.6
C-Br,COCC[CH]Oc1ccccc1 + [Br],70.1
C-O,COCC[CH]Br + [O]c1ccccc1,68.7
C-O,COCCC([O])Br + [c]1ccccc1,100.1
C-H,[CH2]OCCC(Br)Oc1ccccc1 + [H],96.7
C-H,CO[CH]CC(Br)Oc1ccccc1 + [H],95.3
C-H,COC[CH]C(Br)Oc1ccccc1 + [H],98.4
C-H,COCC[C](Br)Oc1ccccc1 + [H],97.2
C-H,COCCC(Br)Oc1[c]cccc1 + [H],112.9
C-H,COCCC(Br)Oc1c[c]ccc1 + [H],112.7
C-H,COCCC(Br)Oc1cc[c]cc1 + [H],113.7